**Geometry of C=C[C@@H](CC(C)=O)S/C=C\OC, C9H14O2S, computed (isolated molecules, Å, at the energy minimum)**

Rotational constants (GHz): 1.003, 0.648, 0.505

26
C=C[C@@H](CC(C)=O)S/C=C\OC C9H14O2S
H 0.1886 -0.9123 1.0369
C -1.8922 0.1714 -0.3332
H -0.1449 -1.5399 -3.9402
H -0.5240 -0.6489 3.1388
S -0.8993 1.6143 -0.2961
H 1.5646 -0.1899 1.8741
C -1.8193 -0.7211 -1.3277
C -0.6985 1.3337 2.4146
O -1.0147 -0.5751 -2.3938
H 3.2745 0.6353 -1.4127
H -2.6104 0.0110 0.4583
H 0.0045 -2.3747 -2.3797
C 0.1369 1.2434 1.1745
H -2.4549 -1.6028 -1.3261
C -0.9445 0.3382 3.2664
H -1.5793 0.4957 4.1261
H -1.5556 -2.3822 -3.2595
H 1.9434 1.7471 -1.0369
C -0.6613 -1.8021 -3.0231
H -1.1542 2.3023 2.5834
H 0.8432 2.0775 1.1689
C 2.5791 0.9537 -0.6427
H 3.1212 1.3522 0.2153
C 1.7123 -0.2089 -0.2379
O 1.7013 -1.2432 -0.8711
C 0.8834 -0.0749 1.0237